Enthalpies of isomers (calculated, isolated molecules, 298.15 K)

C10H9ClO (±0.02 eV)

{"isomer": "O[C@H]1[C@H]2[C@H](c3ccc(Cl)cc3)[C@@H]12", "relative_enthalpy_ev": 1.667}
{"isomer": "O=C=C(Cl)CCc1ccccc1", "relative_enthalpy_ev": 0.482}
{"isomer": "Clc1ccc([C@H]2C=COC2)cc1", "relative_enthalpy_ev": 0.237}
{"isomer": "O=C[C@H](Cl)/C=C/c1ccccc1", "relative_enthalpy_ev": 0.201}
{"isomer": "CC(=C=O)Cc1ccc(Cl)cc1", "relative_enthalpy_ev": 0.195}
{"isomer": "C=CC(=O)Cc1ccc(Cl)cc1", "relative_enthalpy_ev": 0.000}

C6H11NO (±0.016 eV)

{"isomer": "O/N=C/CC1CCC1", "relative_enthalpy_ev": 1.837}
{"isomer": "C/C(CC1CC1)=N\\O", "relative_enthalpy_ev": 1.726}
{"isomer": "C/C(=N\\O)C1CCC1", "relative_enthalpy_ev": 1.635}
{"isomer": "C=CCC/C(C)=N/O", "relative_enthalpy_ev": 1.463}
{"isomer": "C=CC(=O)CN(C)C", "relative_enthalpy_ev": 0.715}
{"isomer": "COC(=N)CC1CC1", "relative_enthalpy_ev": 0.619}
{"isomer": "NCC(=O)CC1CC1", "relative_enthalpy_ev": 0.504}
{"isomer": "NCCC(=O)C1CC1", "relative_enthalpy_ev": 0.307}
{"isomer": "C=C(C)CC(=N)CO", "relative_enthalpy_ev": 0.282}
{"isomer": "C=CCCC(=O)CN", "relative_enthalpy_ev": 0.207}
{"isomer": "C=C(C)CC(=O)CN", "relative_enthalpy_ev": 0.075}
{"isomer": "C=C(C)C(=O)CCN", "relative_enthalpy_ev": 0.000}

C5H10O3S2 (±0.02 eV)

{"isomer": "CSCC(=O)CS(C)(=O)=O", "relative_enthalpy_ev": 0.238}
{"isomer": "CSCOC(=O)[C@H](O)SC", "relative_enthalpy_ev": 0.000}

C8H13NO (±0.009 eV)

{"isomer": "C#CC/C(CC(C)C)=N/O", "relative_enthalpy_ev": 0.020}
{"isomer": "C#CC/C(CC(C)C)=N\\O", "relative_enthalpy_ev": 0.000}

C8H12 (±0.008 eV)

{"isomer": "C#CC/C=C\\CCC", "relative_enthalpy_ev": 0.064}
{"isomer": "C#CC/C=C/CCC", "relative_enthalpy_ev": 0.000}

C8H15NO2 (±0.02 eV)

{"isomer": "C=C[C@H](CO)OC/C=C/CN", "relative_enthalpy_ev": 2.826}
{"isomer": "ON[C@]12CCCO[C@H]1CCC2", "relative_enthalpy_ev": 2.476}
{"isomer": "CN(C)CC(=O)OCC1CC1", "relative_enthalpy_ev": 2.063}
{"isomer": "COC(CC#N)(OC)C(C)C", "relative_enthalpy_ev": 1.690}
{"isomer": "CC/C(=N\\CCC(C)=O)OC", "relative_enthalpy_ev": 1.350}
{"isomer": "N[C@H]1CC[C@@H]2OC[C@H](CO)[C@H]12", "relative_enthalpy_ev": 1.159}
{"isomer": "CC(=O)COC(=N)CC(C)C", "relative_enthalpy_ev": 0.956}
{"isomer": "CC(C)[C@H]1CN(C=O)CCO1", "relative_enthalpy_ev": 0.879}
{"isomer": "NC[C@H]1CCC(=O)[C@@H](CO)C1", "relative_enthalpy_ev": 0.804}
{"isomer": "CCN1CCC(C(=O)O)CC1", "relative_enthalpy_ev": 0.368}
{"isomer": "CC(C)(C)CC(=N)CC(=O)O", "relative_enthalpy_ev": 0.235}
{"isomer": "NC(=O)[C@H]1CCCC[C@@H]1CO", "relative_enthalpy_ev": 0.000}

C13H19N5OS3 (±0.014 eV)

{"isomer": "NNc1ncsc1CC(=O)[C@]12NCC[C@H]1C[C@@H]1SCS[C@H]1N2", "relative_enthalpy_ev": 0.124}
{"isomer": "NNc1ncsc1CC(=O)[C@]12NCC[C@@H]1C[C@H]1SCS[C@H]1N2", "relative_enthalpy_ev": 0.100}
{"isomer": "NNc1ncsc1CC(=O)[C@]12NCC[C@H]1C[C@H]1SCS[C@@H]1N2", "relative_enthalpy_ev": 0.092}
{"isomer": "NNc1ncsc1CC(=O)[C@]12NCC[C@H]1C[C@@H]1SCS[C@@H]1N2", "relative_enthalpy_ev": 0.000}

C15H23FN4O2 (±0.04 eV)

{"isomer": "C=C[C@H]1CC[C@H](F)[C@H](NC)[C@@H]1[C@H](Nc1ccc[nH]1)O/C=N/O", "relative_enthalpy_ev": 2.388}
{"isomer": "F[C@]12[C@H](CCn3cncn3)OCO[C@H]1NC[C@@H]1CCCC[C@H]12", "relative_enthalpy_ev": 0.000}